**Heats of reaction, calculated (gas phase, 298.15 K, machine-learned potential, ±0.9 kcal/mol)**

reaction: type | reaction enthalpy (kcal/mol) | Gibbs energy of reaction (kcal/mol) | log10 K
- COC(=O)CC=Cc1cccc(C(F)(F)F)c1 + hydrogen chloride (Cl) = COC(=O)CC(Cl)Cc1cccc(C(F)(F)F)c1: addition of hydrogen chloride to the C=C bond | -14.5 | -2.6 | 1.9